Deprotonation enthalpies (calculated, gas phase, 298.15 K, ±0.6 kcal/mol):

C#CC1CC(C#N)CCC1NC(C)=O

ion formed                    atom  deprotonation enthalpy (kcal/mol)
C#CC1CC(C#N)CCC1[N-]C(C)=O    N     346.7
[C-]#CC1CC(C#N)CCC1NC(C)=O    C     358.8
C#CC1CC(C#N)CCC1NC([CH2-])=O  C     367.6
C#CC1C[C-](C#N)CCC1NC(C)=O    C     368.2

C#CC1CC(C(=O)O)CCC1C

ion formed               atom  deprotonation enthalpy (kcal/mol)
C#CC1CC(C(=O)[O-])CCC1C  O     340.4
C#CC1C[C-](C(=O)O)CCC1C  C     364.1
[C-]#CC1CC(C(=O)O)CCC1C  C     373.7

C#CC1CC(C(C)C)CCC1Cc1ccccc1

ion formed                      atom  deprotonation enthalpy (kcal/mol)
[C-]#CC1CC(C(C)C)CCC1Cc1ccccc1  C     373.2

C#CC1CC(N)CCC1[N+](=O)[O-]

ion formed                      atom  deprotonation enthalpy (kcal/mol)
C#CC1CC(N)CC[C-]1[N+](=O)[O-]   C     352.3
[C-]#CC1CC(N)CCC1[N+](=O)[O-]   C     368.3
C#CC1CC([NH-])CCC1[N+](=O)[O-]  N     379.7